Calculated positions (nm), a relaxed molecule. Atoms in the order of the SMILES, hydrogens last

{"atoms": ["N", "C", "C", "C", "C", "C", "C", "N", "C", "C", "N", "O", "H", "H", "H", "H", "H", "H", "H", "H", "H", "H", "H"],
 "positions": [[-0.0297, -0.0186, -0.2559], [0.0921, -0.0136, -0.1757], [0.0907, -0.1211, -0.068], [-0.0358, -0.1216, 0.0188], [-0.0506, 0.0075, 0.0941], [-0.1278, 0.1122, 0.0446], [-0.1361, 0.2302, 0.1175], [-0.0736, 0.2508, 0.2338], [0.0004, 0.1499, 0.2804], [0.015, 0.0281, 0.2152], [0.0941, -0.2532, -0.1368], [0.163, -0.3349, -0.0805], [-0.033, -0.1053, -0.3079], [-0.0294, 0.0564, -0.3237], [0.0974, 0.0835, -0.1265], [0.1839, -0.0255, -0.2342], [0.1796, -0.1138, -0.005], [-0.1224, -0.138, -0.045], [-0.028, -0.2047, 0.089], [-0.1799, 0.1015, -0.0494], [-0.196, 0.3126, 0.0809], [0.0501, 0.1673, 0.3749], [0.076, -0.0498, 0.259]]}

SMILES: NC[C@@H](Cc1ccncc1)N=O